Conformers (computed, gas phase, atoms numbered as in the SMILES, hydrogens last, ±0.4 kJ/mol)

N[C@H]1OC[C@H](NO)[C@H]2NCC[C@H]21

conformer	shape	energy above the lowest (kJ/mol)
1	H13-N1-C2-O3 57°; C4-C5-N6-O7 56°; C5-N6-O7-H20 126°; N1 on C2 equatorial; N6 on C5 equatorial; N9 on C8 equatorial; C11 on C12 axial	0.0
2	H13-N1-C2-O3 -61°; C4-C5-N6-O7 161°; C5-N6-O7-H20 57°; N1 on C2 equatorial; N6 on C5 equatorial; N9 on C8 equatorial; C11 on C12 axial; hydrogen bond O7-H···N9 2.00 Å	0.8
3	H13-N1-C2-O3 -62°; C4-C5-N6-O7 171°; C5-N6-O7-H20 130°; N1 on C2 equatorial; N6 on C5 equatorial; N9 on C8 equatorial; C11 on C12 axial; hydrogen bond N9-H···O7 2.27 Å	4.0
4	H13-N1-C2-O3 57°; C4-C5-N6-O7 -74°; C5-N6-O7-H20 127°; N1 on C2 equatorial; N6 on C5 equatorial; N9 on C8 equatorial; C11 on C12 axial	6.1
5	H13-N1-C2-O3 66°; C4-C5-N6-O7 -69°; C5-N6-O7-H20 128°; N1 on C2 equatorial; N6 on C5 equatorial; N9 on C8 equatorial; C11 on C12 axial	9.9

N[C@H]1OC[C@@H](NO)[C@H]2NCC[C@H]21

conformer	shape	energy above the lowest (kJ/mol)
1	H13-N1-C2-O3 57°; C4-C5-N6-O7 -153°; C5-N6-O7-H20 -67°; N1 on C2 equatorial; N6 on C5 axial; N9 on C8 equatorial; C11 on C12 axial; hydrogen bond O7-H···N9 1.95 Å	0.0
2	H13-N1-C2-O3 -58°; C4-C5-N6-O7 -58°; C5-N6-O7-H20 -124°	7.6
3	H13-N1-C2-O3 56°; C4-C5-N6-O7 -70°; C5-N6-O7-H20 -120°; N1 on C2 equatorial; N6 on C5 axial; N9 on C8 equatorial; C11 on C12 axial	8.6
4	H13-N1-C2-O3 -61°; C4-C5-N6-O7 -169°; C5-N6-O7-H20 123°; N1 on C2 equatorial; N6 on C5 axial; N9 on C8 equatorial; C11 on C12 axial; hydrogen bond N9-H···O7 2.27 Å	9.3
5	H13-N1-C2-O3 -62°; C4-C5-N6-O7 63°; C5-N6-O7-H20 -114°	13.6